## Calculated heats of reaction (gas phase, 298.15 K, ±0.019 to 0.04 eV)

| reaction | heat of reaction (eV) | Gibbs energy of reaction (eV) |
| --- | --- | --- |
| NC(=O)C(CC1CC1)=NO + hydrogen, [H][H] ⇌ NC(=O)C(CC1CC1)NO | -0.532 | -0.158 |
| NC(=O)C(CC1CC1)=NO + hydrogen, [H][H] ⇌ CCCCC(=NO)C(N)=O | -1.564 | -1.237 |
| NC(=O)C(CC1CC1)=NO + chlorine, ClCl ⇌ NC(=O)C(=NO)C(Cl)C1CC1 + hydrogen chloride, Cl | -1.127 | -1.091 |
| NC(=O)C(CC1CC1)=NO + methane, C ⇌ CC(=NO)C(N)=O + methylcyclopropane, CC1CC1 | 0.115 | 0.003 |
| NC(=O)C(CC1CC1)=NO + hydrogen, [H][H] ⇌ CC(C)CC(=NO)C(N)=O | -1.639 | -1.286 |
| NC(=O)C(CC1CC1)=NO + chlorine, ClCl ⇌ NC(=O)C(CC1CC1Cl)=NO + hydrogen chloride, Cl | -1.246 | -1.208 |
| NC(=O)C(CC1CC1)=NO + methane, C ⇌ acetamide, CC(N)=O + ON=CCC1CC1 | 0.337 | 0.173 |
| NC(=O)C(CC1CC1)=NO + water, O ⇌ ammonia, N + O=C(O)C(CC1CC1)=NO | 0.175 | 0.198 |
| NC(=O)C(CCCO)=NO ⇌ C=CCC(=NO)C(N)=O + water, O | 0.554 | 0.004 |
| NC(=O)C(CCCO)=NO + chlorine, ClCl ⇌ NC(=O)C(CCC(O)Cl)=NO + hydrogen chloride, Cl | -1.514 | -1.460 |
| NC(=O)C(CCCO)=NO + methane, C ⇌ CCCC(=NO)C(N)=O + methanol, CO | 0.401 | 0.244 |
| NC(=O)C(CCCO)=NO + hydrogen, [H][H] ⇌ NC(=O)C(CCCO)NO | -0.407 | -0.070 |
| NC(=O)C(CCCO)=NO ⇌ NC(=O)C(CCC=O)=NO + hydrogen, [H][H] | 0.877 | 0.437 |
| NC(=O)C(CCCO)=NO + water, O ⇌ ammonia, N + O=C(O)C(CCCO)=NO | 0.337 | 0.294 |
| NC(=O)C(CCCO)=NO + chlorine, ClCl ⇌ NC(=O)C(=NO)C(Cl)CCO + hydrogen chloride, Cl | -0.975 | -0.997 |
| NC(=O)C(CCCO)=NO + methane, C ⇌ CC(=NO)C(N)=O + 1-propanol, CCCO | 0.263 | 0.084 |
| NC(=O)C(CCc1ccccc1)=NO + chlorine, ClCl ⇌ NC(=O)C(CCc1cccc(Cl)c1)=NO + hydrogen chloride, Cl | -1.296 | -1.240 |
| NC(=O)C(CCc1ccccc1)=NO + chlorine, ClCl ⇌ NC(=O)C(CC(Cl)c1ccccc1)=NO + hydrogen chloride, Cl | -1.285 | -1.233 |
| NC(=O)C(CCc1ccccc1)=NO + chlorine, ClCl ⇌ NC(=O)C(=NO)C(Cl)Cc1ccccc1 + hydrogen chloride, Cl | -1.146 | -1.090 |
| NC(=O)C(CCc1ccccc1)=NO + chlorine, ClCl ⇌ NC(=O)C(CCc1ccc(Cl)cc1)=NO + hydrogen chloride, Cl | -1.290 | -1.241 |
| NC(=O)C(CCc1ccccc1)=NO + water, O ⇌ ammonia, N + O=C(O)C(CCc1ccccc1)=NO | 0.169 | 0.211 |
| NC(=O)C(CCc1ccccc1)=NO + nitric acid, O[N+](=O)[O-] ⇌ NC(=O)C(CCc1cccc([N+](=O)[O-])c1)=NO + water, O | -1.364 | -1.262 |
| NC(=O)C(CCc1ccccc1)=NO + nitric acid, O[N+](=O)[O-] ⇌ NC(=O)C(CCc1ccc([N+](=O)[O-])cc1)=NO + water, O | -1.365 | -1.273 |
| NC(=O)C(CCc1ccccc1)=NO + methane, C ⇌ CCC(=NO)C(N)=O + toluene, Cc1ccccc1 | 0.144 | 0.003 |
| NC(=O)CC(=NO)C1CCC1 + methane, C ⇌ CCC(N)=O + ON=CC1CCC1 | 0.409 | 0.229 |
| NC(=O)CC(=NO)C1CCC1 + chlorine, ClCl ⇌ NC(=O)CC(=NO)C1(Cl)CCC1 + hydrogen chloride, Cl | -1.332 | -1.302 |
| NC(=O)CC(=NO)C1CCC1 + chlorine, ClCl ⇌ NC(=O)CC(=NO)C1CC(Cl)C1 + hydrogen chloride, Cl | -1.369 | -1.340 |
| NC(=O)CC(=NO)C1CCC1 + hydrogen, [H][H] ⇌ CCC(C)C(CC(N)=O)=NO | -1.449 | -1.154 |
| NC(=O)CC(=NO)C1CCC1 + water, O ⇌ ammonia, N + O=C(O)CC(=NO)C1CCC1 | 0.159 | 0.134 |
| NC(=O)CC(=NO)C1CCC1 + hydrogen, [H][H] ⇌ NC(=O)CC(NO)C1CCC1 | -0.478 | -0.142 |
| NC(=O)CC(=NO)C1CCC1 + hydrogen, [H][H] ⇌ CCCCC(CC(N)=O)=NO | -1.481 | -1.187 |
| NC(=O)CC(=NO)C1CCC1 + methane, C ⇌ methylcyclobutane, CC1CCC1 + NC(=O)CC=NO | 0.380 | 0.269 |
| NC(=O)CC(=NO)c1ccc(Cl)cc1 + methane, C ⇌ CCC(=NO)c1ccc(Cl)cc1 + formamide, NC=O | 0.466 | 0.337 |
| NC(=O)CC(=NO)c1ccc(Cl)cc1 + nitric acid, O[N+](=O)[O-] ⇌ NC(=O)CC(=NO)c1ccc(Cl)c([N+](=O)[O-])c1 + water, O | -1.000 | -0.932 |
| NC(=O)CC(=NO)c1ccc(Cl)cc1 + methane, C ⇌ CCC(N)=O + ON=Cc1ccc(Cl)cc1 | 0.345 | 0.159 |
| NC(=O)CC(=NO)c1ccc(Cl)cc1 + water, O ⇌ ammonia, N + O=C(O)CC(=NO)c1ccc(Cl)cc1 | 0.193 | 0.173 |
| NC(=O)CC(=NO)c1ccc(Cl)cc1 + nitric acid, O[N+](=O)[O-] ⇌ NC(=O)CC(=NO)c1ccc(Cl)cc1[N+](=O)[O-] + water, O | -1.028 | -0.956 |
| NC(=O)CC(=NO)c1ccc(Cl)cc1 + chlorine, ClCl ⇌ NC(=O)CC(=NO)c1ccc(Cl)c(Cl)c1 + hydrogen chloride, Cl | -1.174 | -1.140 |
| NC(=O)CC(=NO)c1ccc(Cl)cc1 + chlorine, ClCl ⇌ NC(=O)CC(=NO)c1ccc(Cl)cc1Cl + hydrogen chloride, Cl | -1.076 | -1.058 |
| NC(=O)CC(=NO)c1ccc(Cl)cc1 + chlorine, ClCl ⇌ NC(=O)C(Cl)C(=NO)c1ccc(Cl)cc1 + hydrogen chloride, Cl | -0.957 | -0.954 |
| NC(=O)CC=NO + water, O ⇌ ammonia, N + O=C(O)CC=NO | 0.078 | 0.050 |
| NC(=O)CC=NO + chlorine, ClCl ⇌ NC(=O)C(Cl)C=NO + hydrogen chloride, Cl | -1.077 | -1.076 |
| NC(=O)CC=NO + methane, C ⇌ CCC=NO + formamide, NC=O | 0.393 | 0.264 |
| NC(=O)CC=NO + hydrogen, [H][H] ⇌ NC(=O)CCNO | -0.652 | -0.301 |
| NC(=O)CC=NO + methane, C ⇌ acetamide, CC(N)=O + CC=NO | 0.116 | -0.049 |
| NC(CCc1ccccc1)=NO + chlorine, ClCl ⇌ NC(=NO)C(Cl)Cc1ccccc1 + hydrogen chloride, Cl | -1.262 | -1.243 |
| NC(CCc1ccccc1)=NO + methane, C ⇌ CC(N)=NO + ethylbenzene, CCc1ccccc1 | 0.139 | 0.011 |
| NC(CCc1ccccc1)=NO + nitric acid, O[N+](=O)[O-] ⇌ NC(CCc1cccc([N+](=O)[O-])c1)=NO + water, O | -1.321 | -1.253 |
| NC(CCc1ccccc1)=NO + methane, C ⇌ CCC(N)=NO + toluene, Cc1ccccc1 | 0.168 | 0.014 |
| NC(CCc1ccccc1)=NO + chlorine, ClCl ⇌ NC(CCc1ccccc1Cl)=NO + hydrogen chloride, Cl | -1.290 | -1.272 |
| NC(CCc1ccccc1)=NO + nitric acid, O[N+](=O)[O-] ⇌ NC(CCc1ccccc1[N+](=O)[O-])=NO + water, O | -1.257 | -1.193 |
| NC(CCc1ccccc1)=NO + hydrogen, [H][H] ⇌ NC(CCc1ccccc1)NO | -0.235 | 0.133 |
| NC(CCc1ccccc1)=NO + chlorine, ClCl ⇌ NC(CC(Cl)c1ccccc1)=NO + hydrogen chloride, Cl | -1.284 | -1.260 |
| NC(Cc1cccs1)=NO + chlorine, ClCl ⇌ NC(Cc1cc(Cl)cs1)=NO + hydrogen chloride, Cl | -1.176 | -1.155 |
| NC(Cc1cccs1)=NO + nitric acid, O[N+](=O)[O-] ⇌ NC(Cc1cc([N+](=O)[O-])cs1)=NO + water, O | -1.211 | -1.152 |
| NC(Cc1cccs1)=NO + methane, C ⇌ 2-ethylthiophene, CCc1cccs1 + NC=NO | 0.379 | 0.274 |
| NC(Cc1cccs1)=NO + chlorine, ClCl ⇌ NC(Cc1sccc1Cl)=NO + hydrogen chloride, Cl | -1.235 | -1.208 |
| NC(Cc1cccs1)=NO + methane, C ⇌ CC(N)=NO + 2-methylthiophene, Cc1cccs1 | 0.118 | -0.001 |
| NC(Cc1cccs1)=NO + chlorine, ClCl ⇌ NC(=NO)C(Cl)c1cccs1 + hydrogen chloride, Cl | -1.137 | -1.103 |
| NC(Cc1cccs1)=NO + nitric acid, O[N+](=O)[O-] ⇌ NC(Cc1ccc([N+](=O)[O-])s1)=NO + water, O | -1.138 | -1.076 |
| NC(Cc1cccs1)=NO + hydrogen, [H][H] ⇌ NC(Cc1cccs1)NO | -0.270 | 0.103 |
| NCC(F)=NO + methane, C ⇌ ethylamine, CCN + ON=CF | 0.375 | 0.296 |
| NCC(F)=NO + methane, C ⇌ CC(F)=NO + methylamine, CN | 0.137 | 0.058 |
| NCC(F)=NO + chlorine, ClCl ⇌ NC(Cl)C(F)=NO + hydrogen chloride, Cl | -1.333 | -1.302 |
| NCC(F)=NO + hydrogen, [H][H] ⇌ NCC(F)NO | -0.801 | -0.409 |
| NCC(O)=NO + chlorine, ClCl ⇌ NC(Cl)C(O)=NO + hydrogen chloride, Cl | -1.367 | -1.334 |
| NCC(O)=NO + hydrogen, [H][H] ⇌ NCC(O)NO | -0.395 | 0.004 |
| NCC(O)=NO + methane, C ⇌ CC(O)=NO + methylamine, CN | 0.147 | 0.066 |
| NCC(O)=NO + methane, C ⇌ ethylamine, CCN + OC=NO | 0.378 | 0.299 |
| NCCC=NO + methane, C ⇌ CCC=NO + methylamine, CN | 0.222 | 0.120 |
| NCCC=NO + methane, C ⇌ CC=NO + ethylamine, CCN | 0.121 | 0.023 |
| NCCC=NO + chlorine, ClCl ⇌ NCC(Cl)C=NO + hydrogen chloride, Cl | -1.279 | -1.270 |
| NCCC=NO + chlorine, ClCl ⇌ NC(Cl)CC=NO + hydrogen chloride, Cl | -1.512 | -1.489 |
| NCCC=NO + hydrogen, [H][H] ⇌ NCCCNO | -0.615 | -0.236 |
| Nc1ccc(C(CC2CO2)=NO)cc1 + chlorine, ClCl ⇌ Nc1ccc(C(CC2CO2)=NO)c(Cl)c1 + hydrogen chloride, Cl | -1.147 | -1.111 |
| Nc1ccc(C(CC2CO2)=NO)cc1 + nitric acid, O[N+](=O)[O-] ⇌ Nc1ccc(C(CC2CO2)=NO)c([N+](=O)[O-])c1 + water, O | -1.141 | -1.072 |
| Nc1ccc(C(CC2CO2)=NO)cc1 + chlorine, ClCl ⇌ Nc1ccc(C(CC2(Cl)CO2)=NO)cc1 + hydrogen chloride, Cl | -1.373 | -1.317 |
| Nc1ccc(C(CC2CO2)=NO)cc1 + water, O ⇌ Nc1ccc(C(CC(O)CO)=NO)cc1 | -0.965 | -0.488 |
| Nc1ccc(C(CC2CO2)=NO)cc1 + nitric acid, O[N+](=O)[O-] ⇌ Nc1ccc(C(CC2CO2)=NO)cc1[N+](=O)[O-] + water, O | -1.405 | -1.325 |
| Nc1ccc(C(CC2CO2)=NO)cc1 + chlorine, ClCl ⇌ Nc1ccc(C(=NO)C(Cl)C2CO2)cc1 + hydrogen chloride, Cl | -1.087 | -1.043 |
| Nc1ccc(C(CC2CO2)=NO)cc1 + methane, C ⇌ CC(=NO)c1ccc(N)cc1 + methyloxirane, CC1CO1 | 0.115 | 0.001 |
| Nc1ccc(C(CC2CO2)=NO)cc1 + hydrogen, [H][H] ⇌ Nc1ccc(C(CC2CO2)NO)cc1 | -0.508 | -0.107 |